# Calculated reaction enthalpies from bond strengths (gas phase, 298.15 K, bond dissociation enthalpies in kcal/mol, from a machine-learned potential, ±0.6 kcal/mol)

CCCNc1cccc(OC(C)=O)c1 + ClCl -> Cl + CCCNc1ccc(Cl)c(OC(C)=O)c1: ΔH -28.1 kcal/mol
  broken: H-C in CCCNc1cccc(OC(C)=O)c1 115.0, Cl-Cl in ClCl 57.8
  formed: H-Cl in Cl 103.0, C-Cl in CCCNc1ccc(Cl)c(OC(C)=O)c1 97.9

CCCNc1cccc(OC)c1 + O -> CCCO + COc1cccc(N)c1: ΔH 6.7 kcal/mol
  broken: C-N in CCCNc1cccc(OC)c1 72.4, O-H in O 118.6
  formed: C-O in CCCO 94.0, N-H in COc1cccc(N)c1 90.3